Calculated positions (Å), relaxed molecules. Atoms in no particular order

{"atoms": ["H", "C", "C", "C", "H", "O", "H", "H", "N", "H", "C", "N", "H", "C", "O", "H", "C", "O", "H", "C", "C", "C"],
 "positions": [[1.503, -1.065, 2.366], [0.364, 0.504, -0.437], [-0.199, 0.222, 2.255], [-0.727, 1.165, 0.132], [0.102, -0.305, -3.778], [-1.468, 0.671, 4.125], [1.703, 0.567, -2.11], [0.262, 1.575, -2.285], [-0.496, 0.076, 3.687], [-1.67, -0.624, -1.628], [0.633, 0.622, -1.91], [0.949, -2.822, -2.087], [-1.348, 1.8, -0.486], [-0.074, -0.478, -2.718], [0.249, -0.632, 4.347], [-1.854, 1.536, 1.94], [1.167, -0.302, 0.373], [-1.47, -0.461, -2.554], [2.01, -0.825, -0.057], [-1.018, 1.029, 1.484], [0.491, -1.803, -2.384], [0.892, -0.449, 1.726]]}

Bonds of each atom but hydrogen, with their lengths:
C2: C4 1.397, C11 1.502, C17 1.397
C3: N9 1.470, C20 1.384, C22 1.386
C4: C2 1.397, H13 1.082, C20 1.390
O6: N9 1.221
N9: C3 1.470, O6 1.221, O15 1.221
C11: C2 1.502, H7 1.090, H8 1.089, C14 1.537
N12: C21 1.156
C14: H5 1.088, C11 1.537, O18 1.406, C21 1.479
O15: N9 1.221
C17: C2 1.397, H19 1.081, C22 1.388
O18: H10 0.961, C14 1.406
C20: C3 1.384, C4 1.390, H16 1.079
C21: N12 1.156, C14 1.479
C22: H1 1.078, C3 1.386, C17 1.388

Double bond: N9=O15
Triple bond: N12#C21
Aromatic bonds: C2:C4, C2:C17, C3:C20, C3:C22, C4:C20, C17:C22

C14 [C@@H]: H5, O18, C11 clockwise seen from C21

SMILES: N#C[C@@H](O)Cc1ccc([N+](=O)[O-])cc1

Atoms in the order of the SMILES: N12, C21, C14, O18, C11, C2, C17, C22, C3, N9, O15, O6, C20, C4

{"atoms": ["H", "C", "C", "H", "C", "H", "H", "C", "H", "C", "C", "C", "H", "H", "H", "H", "H", "C", "H", "H", "C", "S", "S"],
 "positions": [[-3.627, 1.982, -1.804], [-2.672, 1.772, -1.344], [-0.265, 1.889, -1.388], [-3.525, 0.81, 0.374], [-0.198, 1.237, -0.154], [-1.335, 0.339, 1.423], [1.783, 1.801, 0.469], [1.126, 0.933, 0.481], [2.863, -2.138, 1.757], [-1.381, 0.85, 0.47], [-1.492, 2.159, -1.977], [-2.614, 1.115, -0.122], [2.044, -3.225, 2.897], [0.652, 2.179, -1.885], [1.302, -2.522, -0.871], [-0.067, -1.412, -0.724], [2.388, -3.78, 1.248], [2.114, -2.92, 1.856], [0.993, 0.614, 1.514], [-1.532, 2.67, -2.927], [0.882, -1.71, -0.28], [0.497, -2.29, 1.382], [2.062, -0.351, -0.396]]}

Bonds of each atom but hydrogen, with their lengths:
C2: H1 1.081, C11 1.394, C12 1.389
C3: C5 1.397, C11 1.388, H14 1.083
C5: C3 1.397, C8 1.500, C10 1.392
C8: C5 1.500, H7 1.089, H19 1.089, S23 1.815
C10: C5 1.392, H6 1.082, C12 1.393
C11: C2 1.394, C3 1.388, H20 1.079
C12: C2 1.389, H4 1.081, C10 1.393
C18: H9 1.087, H13 1.087, H17 1.088, S22 1.799
C21: H15 1.089, H16 1.089, S22 1.802, S23 1.804
S22: C18 1.799, C21 1.802
S23: C8 1.815, C21 1.804

Aromatic bonds: C2:C11, C2:C12, C3:C5, C3:C11, C5:C10, C10:C12

SMILES: CSCSCc1ccccc1

Atoms in the order of the SMILES: C18, S22, C21, S23, C8, C5, C10, C12, C2, C11, C3

{"atoms": ["N", "S", "H", "H", "C", "H", "C", "N", "H", "H", "H", "O", "O"],
 "positions": [[0.114, -0.433, 0.489], [-0.506, 0.348, -0.865], [0.57, 2.068, 2.484], [-0.205, -1.382, 0.647], [0.028, -0.918, -2.011], [-0.337, -0.622, -2.991], [0.316, 0.233, 1.712], [0.575, 1.563, 1.618], [1.112, -0.987, -2.002], [-0.434, -1.859, -1.717], [0.424, 2.068, 0.765], [0.316, -0.386, 2.751], [-1.971, 0.308, -0.88]]}

Bonds of each atom but hydrogen, with their lengths:
N1: S2 1.682, H4 1.014, C7 1.407
S2: N1 1.682, C5 1.789, O13 1.466
C5: S2 1.789, H6 1.087, H9 1.086, H10 1.089
C7: N1 1.407, N8 1.358, O12 1.209
N8: H3 1.002, C7 1.358, H11 1.003
O12: C7 1.209
O13: S2 1.466

Double bonds: S2=O13, C7=O12

SMILES: C[S@@](=O)NC(N)=O

Atoms in the order of the SMILES: C5, S2, O13, N1, C7, N8, O12

{"atoms": ["H", "C", "H", "C", "H", "H", "O", "H", "H", "H", "H", "C", "H", "C", "H", "C", "H", "C", "C", "H", "C", "O", "C", "O", "H", "C", "C", "C", "C", "H"],
 "positions": [[1.12, -2.169, 0.984], [-1.854, -0.83, -4.357], [-0.35, 1.084, 1.537], [-0.065, 2.645, 3.785], [-2.666, -0.753, -5.066], [0.194, -0.721, 4.472], [0.048, 3.443, 2.885], [-3.049, -1.777, -2.844], [1.434, -0.083, -4.027], [-1.2, -1.936, -1.218], [0.913, 0.631, -0.279], [0.452, -0.455, -3.767], [1.571, -2.2, -1.308], [1.376, -1.145, -1.515], [-0.205, 0.689, 5.619], [0.97, -1.1, 0.927], [-0.416, 0.099, -5.65], [-2.069, -1.405, -3.107], [1.074, -0.437, -0.228], [2.284, -0.739, -1.964], [-1.027, -1.5, -2.194], [0.68, -0.596, 2.154], [0.14, 1.19, 3.612], [-0.389, 3.013, 5.039], [1.361, 1.331, 1.865], [0.248, -1.03, -2.515], [-0.592, -0.353, -4.684], [0.468, 0.798, 2.204], [0.036, 0.335, 4.629], [-0.488, 3.973, 5.014]]}

Bonds of each atom but hydrogen, with their lengths:
C2: H5 1.081, C18 1.393, C27 1.388
C4: O7 1.208, C23 1.480, O24 1.346
O7: C4 1.208
C12: H9 1.082, C26 1.393, C27 1.393
C14: H13 1.093, C19 1.500, H20 1.091, C26 1.512
C16: H1 1.081, C19 1.336, O22 1.358
C18: C2 1.393, H8 1.081, C21 1.389
C19: H11 1.081, C14 1.500, C16 1.336
C21: H10 1.083, C18 1.389, C26 1.396
O22: C16 1.358, C28 1.411
C23: C4 1.480, C28 1.498, C29 1.333
O24: C4 1.346, H30 0.965
C26: C12 1.393, C14 1.512, C21 1.396
C27: C2 1.388, C12 1.393, H17 1.081
C28: H3 1.094, O22 1.411, C23 1.498, H25 1.094
C29: H6 1.079, H15 1.079, C23 1.333

Double bonds: C4=O7, C16=C19, C23=C29
Aromatic bonds: C2:C18, C2:C27, C12:C26, C12:C27, C18:C21, C21:C26

C16=C19 E: O22 and C14 on opposite sides

SMILES: C=C(CO/C=C/Cc1ccccc1)C(=O)O

Atoms in the order of the SMILES: C29, C23, C28, O22, C16, C19, C14, C26, C12, C27, C2, C18, C21, C4, O7, O24